# Computed proton affinities (gas phase, 298.15 K, ±2 kJ/mol)

## Nc1ccc2cn[nH]c2c1

| ion formed | atom | proton affinity (kJ/mol) |
| --- | --- | --- |
| [NH3+]c1ccc2cn[nH]c2c1 | N | 876.7 |

## C=CCC=Cc1cccc(Oc2ccccc2)c1

| ion formed | atom | proton affinity (kJ/mol) |
| --- | --- | --- |
| C=CCC=Cc1cccc([OH+]c2ccccc2)c1 | O | 793.0 |

## C1NCC2OCOC2O1

| ion formed | atom | proton affinity (kJ/mol) |
| --- | --- | --- |
| C1[NH2+]CC2OCOC2O1 | N | 925.8 |
| C1NCC2[OH+]COC2O1 | O | 802.4 |